Heats of reaction, computed (isolated molecules, 298.15 K, ±3 kJ/mol)

reaction,type,heat of reaction (kJ/mol)
NC(=O)COP(=O)(O)OP(=O)(O)O + ClCl = NC(=O)C(Cl)OP(=O)(O)OP(=O)(O)O + Cl,chlorination of a saturated carbon,-98.9
NC(=O)COP(=O)(O)OP(=O)(O)O + C = CCOP(=O)(O)OP(=O)(O)O + NC=O,exchange of groups with methane,46.1
NC(=O)COP(=O)(O)OP(=O)(O)O + O = N + O=C(O)COP(=O)(O)OP(=O)(O)O,hydrolysis of the C(=O)-N bond,26.0
NC(=O)COP(=O)(O)OP(=O)(O)O + O = NC(=O)CO + O=P(O)(O)OP(=O)(O)O,hydrolysis of the phosphate,23.1
NC(=O)COP(=O)(O)OP(=O)(O)O + C = CC(N)=O + COP(=O)(O)OP(=O)(O)O,exchange of groups with methane,37.8